# Bond strengths of COC(=O)COC(=S)CS(C)=O (calculated, isolated molecules, 298.15 K, machine-learned potential, ±0.02 eV)

| bond | radicals formed | bond dissociation enthalpy (eV) |
| --- | --- | --- |
| C-S | [CH2]C(=S)OCC(=O)OC + C[S]=O | 1.814 |
| C-S | COC(=O)COC(=S)C[S]=O + [CH3] | 2.392 |
| C-O | [CH2]C(=O)OC + CS(=O)CC([O])=S | 2.470 |
| C-H | COC(=O)COC(=S)[CH]S(C)=O + [H] | 3.832 |
| C-O | [CH3] + CS(=O)CC(=S)OCC([O])=O | 3.880 |
| C-C | COC(=O)CO[C]=S + [CH2]S(C)=O | 3.891 |
| C-C | CO[C]=O + [CH2]OC(=S)CS(C)=O | 3.921 |
| C-H | COC(=O)[CH]OC(=S)CS(C)=O + [H] | 4.070 |
| C-O | COC(=O)C[O] + CS(=O)C[C]=S | 4.134 |
| C-H | [CH2]OC(=O)COC(=S)CS(C)=O + [H] | 4.337 |
| C-O | C[O] + CS(=O)CC(=S)OC[C]=O | 4.374 |
| C-H | [CH2]S(=O)CC(=S)OCC(=O)OC + [H] | 4.413 |